**Enthalpies of isomers (computed, gas phase, 298.15 K)**

C12H9NO (±3 kJ/mol):

{"isomer": "C#Cc1ccc2c(C(C)=O)c[nH]c2c1", "enthalpy_above_the_lowest_of_these_kj_per_mol": 0}
{"isomer": "C#CCc1ccc(-c2ccncc2)o1", "enthalpy_above_the_lowest_of_these_kj_per_mol": 102}
{"isomer": "CC(=O)[C@@H]1C=C1c1ccc(C#N)cc1", "enthalpy_above_the_lowest_of_these_kj_per_mol": 106}
{"isomer": "CC#C[C@@H]1O[C@@H]1c1ccc(C#N)cc1", "enthalpy_above_the_lowest_of_these_kj_per_mol": 158}
{"isomer": "C#Cc1cc(Cc2ccccc2)on1", "enthalpy_above_the_lowest_of_these_kj_per_mol": 175}

C7H13NOS (±0.8 kJ/mol):

{"isomer": "CS[C@@H]1CC[C@H](CN)C1=O", "enthalpy_above_the_lowest_of_these_kj_per_mol": 0}
{"isomer": "CS[C@@H]1CC[C@@H](CN)C1=O", "enthalpy_above_the_lowest_of_these_kj_per_mol": 3}

C8H14O2 (±0.8 kJ/mol):

{"isomer": "C=C[C@@H](CC)OC/C=C\\O", "enthalpy_above_the_lowest_of_these_kj_per_mol": 0}
{"isomer": "C=C[C@@H](CC)OC/C=C/O", "enthalpy_above_the_lowest_of_these_kj_per_mol": 12}

C8H11OP (±1.9 kJ/mol):

{"isomer": "dimethylphosphorylbenzene, CP(C)(=O)c1ccccc1", "enthalpy_above_the_lowest_of_these_kj_per_mol": 0}
{"isomer": "CP(C)c1ccc(O)cc1", "enthalpy_above_the_lowest_of_these_kj_per_mol": 138}
{"isomer": "CP(C)c1cccc(O)c1", "enthalpy_above_the_lowest_of_these_kj_per_mol": 139}
{"isomer": "CO[P@@H]Cc1ccccc1", "enthalpy_above_the_lowest_of_these_kj_per_mol": 162}
{"isomer": "COc1ccc([P@@H]C)cc1", "enthalpy_above_the_lowest_of_these_kj_per_mol": 206}
{"isomer": "COc1ccc(CP)cc1", "enthalpy_above_the_lowest_of_these_kj_per_mol": 218}
{"isomer": "COC[P@@H]c1ccccc1", "enthalpy_above_the_lowest_of_these_kj_per_mol": 239}